Isomers (computed, gas phase, 298.15 K):

**C7H10ClF3 (±0.9 kJ/mol)**

{"isomer": "FC(F)(F)[C@H]1CC[C@@H](Cl)CC1", "delta_h_relative_to_the_lowest_isomer_listed_kj_per_mol": 0.6}
{"isomer": "FC(F)(F)[C@H]1CC[C@H](Cl)CC1", "delta_h_relative_to_the_lowest_isomer_listed_kj_per_mol": 0.0}

**C5H8N2S2 (±1.7 kJ/mol)**

{"isomer": "N[C@@H](S)Cc1cncs1", "delta_h_relative_to_the_lowest_isomer_listed_kj_per_mol": 1.6}
{"isomer": "CSc1nc(CN)cs1", "delta_h_relative_to_the_lowest_isomer_listed_kj_per_mol": 1.1}
{"isomer": "CSc1c[nH]c(SC)n1", "delta_h_relative_to_the_lowest_isomer_listed_kj_per_mol": 0.0}

**C7H15N3O (±0.9 kJ/mol)**

{"isomer": "NCN1CN[C@@H]2COCC[C@H]21", "delta_h_relative_to_the_lowest_isomer_listed_kj_per_mol": 10.3}
{"isomer": "NCN1CN[C@@H]2COCC[C@@H]21", "delta_h_relative_to_the_lowest_isomer_listed_kj_per_mol": 0.0}

**C18H30O2S (±1.3 kJ/mol)**

{"isomer": "C=C[C@@]12CCCCC[C@@H]1[C@]1(O)SC[C@@H](CO)CC[C@@H]1CC2", "delta_h_relative_to_the_lowest_isomer_listed_kj_per_mol": 9.1}
{"isomer": "C=C[C@@]12CCCCC[C@@H]1[C@]1(O)SC[C@H](CO)CC[C@@H]1CC2", "delta_h_relative_to_the_lowest_isomer_listed_kj_per_mol": 6.7}
{"isomer": "C=C[C@@]12CCCCC[C@@H]1[C@@]1(O)SC[C@@H](CO)CC[C@H]1CC2", "delta_h_relative_to_the_lowest_isomer_listed_kj_per_mol": 5.6}
{"isomer": "C=C[C@@]12CCCCC[C@@H]1[C@@]1(O)SC[C@H](CO)CC[C@H]1CC2", "delta_h_relative_to_the_lowest_isomer_listed_kj_per_mol": 0.0}

**C2H2F2N4 (±1.5 kJ/mol)**

{"isomer": "FC(F)n1cnnn1", "delta_h_relative_to_the_lowest_isomer_listed_kj_per_mol": 12.0}
{"isomer": "FC(F)n1ncnn1", "delta_h_relative_to_the_lowest_isomer_listed_kj_per_mol": 7.5}
{"isomer": "FC(F)c1nnn[nH]1", "delta_h_relative_to_the_lowest_isomer_listed_kj_per_mol": 4.1}
{"isomer": "FC(F)c1nn[nH]n1", "delta_h_relative_to_the_lowest_isomer_listed_kj_per_mol": 0.0}

**C7H14N2O (±0.8 kJ/mol)**

{"isomer": "NC[C@@H]1CO[C@H]2NCC[C@H]12", "delta_h_relative_to_the_lowest_isomer_listed_kj_per_mol": 76.5}
{"isomer": "NC[C@@H]1CO[C@@H]2NCC[C@@H]12", "delta_h_relative_to_the_lowest_isomer_listed_kj_per_mol": 72.2}
{"isomer": "NC[C@@H]1CO[C@@H]2NCC[C@H]12", "delta_h_relative_to_the_lowest_isomer_listed_kj_per_mol": 10.3}
{"isomer": "NC[C@@H]1CO[C@H]2NCC[C@@H]12", "delta_h_relative_to_the_lowest_isomer_listed_kj_per_mol": 0.0}

**C7H11NO3 (±0.9 kJ/mol)**

{"isomer": "C=CC/C=N\\OC(=O)COC", "delta_h_relative_to_the_lowest_isomer_listed_kj_per_mol": 1.9}
{"isomer": "C=CC/C=N/OC(=O)COC", "delta_h_relative_to_the_lowest_isomer_listed_kj_per_mol": 0.0}

**C9H14 (±0.8 kJ/mol)**

{"isomer": "C=CC/C=C\\C(=C)CC", "delta_h_relative_to_the_lowest_isomer_listed_kj_per_mol": 14.3}
{"isomer": "C=CC/C=C/C(=C)CC", "delta_h_relative_to_the_lowest_isomer_listed_kj_per_mol": 0.0}